Bond lengths and angles (calculated, isolated molecules, atoms numbered as in the SMILES, hydrogens last):

Cc1ccc(-c2cc(=O)cco2)cc1

| bond | length (Å) |
| --- | --- |
| C1-C2 | 1.502 |
| C2:C3 | 1.394 |
| C3:C4 | 1.387 |
| C4:C5 | 1.397 |
| C5-C6 | 1.470 |
| C6:C7 | 1.350 |
| C7:C8 | 1.457 |
| C8=O9 | 1.224 |
| C8:C10 | 1.461 |
| C10:C11 | 1.339 |
| C11:O12 | 1.353 |
| C5:C13 | 1.396 |
| C13:C14 | 1.388 |
| C14:C2 | 1.394 |
| O12:C6 | 1.361 |

| angle | value (degrees) |
| --- | --- |
| C1-C2-C3 | 120.8 |
| C1-C2-C14 | 121.1 |
| C3-C2-C14 | 118.1 |
| C2-C3-C4 | 121.2 |
| C3-C4-C5 | 120.4 |
| C4-C5-C6 | 120.5 |
| C4-C5-C13 | 118.8 |
| C6-C5-C13 | 120.7 |
| C5-C6-C7 | 126.0 |
| C5-C6-O12 | 112.2 |
| C7-C6-O12 | 121.9 |
| C6-C7-C8 | 121.9 |
| C7-C8-O9 | 123.3 |
| C7-C8-C10 | 113.3 |

O=C(O)c1cc(=O)cco1

| bond | length (Å) |
| --- | --- |
| O1=C2 | 1.199 |
| C2-O3 | 1.343 |
| C2-C4 | 1.491 |
| C4:C5 | 1.345 |
| C5:C6 | 1.465 |
| C6=O7 | 1.221 |
| C6:C8 | 1.459 |
| C8:C9 | 1.341 |
| C9:O10 | 1.352 |
| O10:C4 | 1.350 |

| angle | value (degrees) |
| --- | --- |
| O1-C2-O3 | 124.3 |
| O1-C2-C4 | 124.2 |
| O3-C2-C4 | 111.5 |
| C2-C4-C5 | 124.9 |
| C2-C4-O10 | 111.1 |
| C5-C4-O10 | 124.0 |
| C4-C5-C6 | 120.7 |
| C5-C6-O7 | 122.9 |
| C5-C6-C8 | 113.0 |
| O7-C6-C8 | 124.0 |
| C6-C8-C9 | 120.7 |
| C8-C9-O10 | 124.3 |
| C9-O10-C4 | 117.3 |